Electron affinities of radicals, calculated (gas phase, 298.15 K, ±3 kJ/mol)

| radical | anion | electron affinity (kJ/mol) |
| --- | --- | --- |
| OCN(C1=NN=N[N]1)C(O)(CO)SCF | OCN(c1nnn[n-]1)C(O)(CO)SCF | 383 |
| [O]C(CO)(SCF)N(CO)c1nnn[nH]1 | [O-]C(CO)(SCF)N(CO)c1nnn[nH]1 | 399 |
| [C]#Cc1cccc(NC(=O)CC(=O)O)c1 | [C-]#Cc1cccc(NC(=O)CC(=O)O)c1 | 340 |
| C#Cc1cccc([N]C(=O)CC(=O)O)c1 | C#Cc1cccc([N-]C(=O)CC(=O)O)c1 | 360 |
| C#Cc1cccc(NC(=O)[CH]C(=O)O)c1 | C#Cc1cccc(NC(=O)[CH-]C(=O)O)c1 | 310 |
| C#Cc1cccc(NC(=O)CC([O])=O)c1 | C#Cc1cccc(NC(=O)CC(=O)[O-])c1 | 428 |
| [CH2]S(=O)(=O)c1ccc2cccc(S)c2c1 | [CH2-]S(=O)(=O)c1ccc2cccc(S)c2c1 | 246 |
| CS(=O)(=O)c1ccc2cccc([S])c2c1 | CS(=O)(=O)c1ccc2cccc([S-])c2c1 | 280 |